Tautomers, computed (isolated molecules, 298.15 K, from a machine-learned potential, ±0.018 eV):

tautomer A	tautomer B	ΔH (A to B) (eV)	ΔG (A to B) (eV)	B at equilibrium (%)
C=CCC1CNC1=O	C=CCC1=C(O)NC1	1.332	1.336	<1
C=CCC1CNC1=O	C=CCC1CN=C1O	0.701	0.708	<1
NCS(=O)(=O)NCC=O	NCS(=O)(=O)NC=CO	0.407	0.379	<1
C=CC1=CC1CC(=O)O	C=CC1=CC1C=C(O)O	1.093	1.084	<1
CCN1CC(S)CC1=O	CCN1CC(S)C=C1O	1.139	1.152	<1
Cc1ncccc1Cl	C=C1NC=CC=C1Cl	0.974	0.978	<1
CSCC(=O)CC(C)C	CSC=C(O)CC(C)C	0.335	0.333	<1
CSCC(=O)CC(C)C	CSCC(O)=CC(C)C	0.407	0.405	<1